**Computed reaction thermochemistry (isolated molecules, 298.15 K, ±0.6 kcal/mol)**

reaction: type | reaction enthalpy (kcal/mol) | Gibbs energy of reaction (kcal/mol)
CC(C)CC(N)CC(C)C + chlorine, ClCl → CC(C)CC(N)CC(C)CCl + hydrogen chloride, Cl: chlorination of a saturated carbon | -29.0 | -28.0
CC(C)CC(N)CC(C)C + methane, C → propane, CCC + CCC(N)CC(C)C: exchange of groups with methane | 4.2 | 2.0
CC(C)CC(N)CC(N)=O + water, O → CC(C)CC(N)CC(=O)O + ammonia, N: hydrolysis of the C(=O)-N bond | 1.5 | 1.8
CC(C)CC(N)CC(N)=O + methane, C → CCC(N)CC(C)C + formamide, NC=O: exchange of groups with methane | 11.5 | 8.1
CC(C)CC(N)CCN + methane, C → CC(C)CCN + CCCN: exchange of groups with methane | 5.9 | 2.9
CC(C)CC(N)CCN + methane, C → propane, CCC + CCC(N)CCN: exchange of groups with methane | 3.3 | 1.4